Reaction energies (calculated, isolated molecules, 298.15 K, ±0.6 kcal/mol)

{"reaction": "OC(Cl)CC1C=CCOO1 + hydrogen chloride, Cl ⇌ OCCC1C=CCOO1 + chlorine, ClCl", "type": "reverse of the chlorination of a saturated carbon", "reaction_enthalpy_kcal_per_mol": 34.6, "delta_g_kcal_per_mol": 33.7}